Isomers (calculated, gas phase, 298.15 K):

C17H19N5O (±4 kJ/mol):

isomer	relative enthalpy (kJ/mol)
O=C(N[C@H]1c2ccccc2C[C@@H]2CCCN[C@H]21)c1nccnn1	0
C=CC/C(N)=C/c1ccccc1C(=O)Nc1n[nH]c2c1CCN2	73

C5H10O3 (±0.8 kJ/mol):

isomer	relative enthalpy (kJ/mol)
CO[C@](C)(O)[C@@H]1CO1	0
CO[C@](C)(O)[C@H]1CO1	7

C2H2F3NO (±0.7 kJ/mol):

isomer	relative enthalpy (kJ/mol)
O/N=C/C(F)(F)F	0
O/N=C\C(F)(F)F	9

C7H11NO3 (±0.9 kJ/mol):

isomer	relative enthalpy (kJ/mol)
CC[C@H]1C[C@H](C(N)=O)OC1=O	0
CC[C@H]1C[C@@H](C(N)=O)OC1=O	1